Distorted molecules: calculated positions (bohr) and forces (hartree/bohr, ±0.00018); atoms in the order of the SMILES, hydrogens last

CO[C@@](C)(O)c1ccc(C(F)(F)F)cc1

Energy above the relaxed shape: 0.3389 hartree

atom x y z Fx Fy Fz
C1 1.452 5.109 0.332 0.1317 0.1015 0.2415
O2 0.557 4.291 -1.572 -0.1324 -0.0530 -0.1878
C3 1.075 1.894 -2.588 0.1090 0.0267 0.1009
C4 -0.058 1.850 -4.858 -0.1222 -0.0575 -0.1937
O5 3.819 1.900 -2.995 -0.0183 0.0204 -0.0234
C6 0.420 -0.057 -0.630 -0.1654 0.2022 -0.0762
C7 1.613 -1.916 -0.217 0.2762 -0.2801 0.0966
C8 1.256 -3.733 1.937 -0.0154 0.0257 -0.0483
C9 -1.126 -3.237 2.903 0.0858 -0.2194 0.0612
C10 -2.406 -5.389 4.377 0.1473 0.0050 0.1230
F11 -0.713 -7.756 4.283 -0.0691 0.0555 -0.0053
F12 -1.766 -4.503 7.104 0.0076 -0.0172 -0.0401
F13 -4.694 -5.668 4.814 -0.0508 -0.0288 -0.0427
C14 -2.690 -1.670 2.234 -0.0615 0.1930 -0.1286
C15 -2.023 0.140 0.365 0.0088 0.0020 0.0332
H16 0.876 7.088 1.026 0.0017 -0.0162 -0.0327
H17 3.661 5.242 0.134 -0.0313 -0.0034 0.0193
H18 0.895 4.264 2.330 0.0146 -0.0096 -0.0345
H19 0.457 3.364 -6.553 -0.0097 -0.0384 0.0542
H20 -2.242 1.654 -4.783 0.0294 0.0262 0.0088
H21 -0.133 -0.239 -5.842 0.0269 0.0468 0.0219
H22 3.911 3.286 -4.306 0.0084 -0.0303 0.0269
H23 3.815 -2.263 -0.917 -0.0632 0.0167 0.0033
H24 2.327 -5.529 2.455 -0.0130 0.0372 -0.0142
H25 -4.438 -1.424 2.819 -0.0810 -0.0020 0.0373
H26 -2.998 1.882 -0.005 -0.0140 -0.0029 -0.0009

O=C(CBr)C[C@@H](O)[SiH3]

Energy above the relaxed shape: 0.0446 hartree

atom x y z Fx Fy Fz
O1 -2.165 0.946 -3.481 -0.0174 0.2351 -0.2247
C2 -2.055 -0.514 -2.091 0.0220 -0.2705 0.2595
C3 -3.683 -3.039 -2.148 0.0020 0.0151 -0.0138
Br4 -1.568 -5.850 -3.203 -0.0003 0.0030 0.0004
C5 -0.311 -0.563 0.362 -0.0039 0.0159 -0.0167
C6 1.507 1.664 0.223 0.0046 -0.0024 0.0049
O7 0.182 4.011 0.219 -0.0029 0.0004 -0.0027
Si8 3.741 1.780 2.999 0.0006 0.0003 -0.0005
H9 -4.523 -3.588 -0.359 0.0026 0.0042 0.0006
H10 -5.096 -2.763 -3.601 -0.0044 -0.0050 -0.0013
H11 0.696 -2.357 0.536 -0.0026 0.0000 -0.0053
H12 -1.517 -0.392 2.035 -0.0022 0.0006 -0.0032
H13 2.622 1.475 -1.515 0.0003 0.0004 0.0001
H14 -0.789 4.042 -1.321 0.0014 0.0025 0.0023
H15 5.218 -0.592 3.055 -0.0001 0.0001 -0.0001
H16 5.461 3.953 2.751 0.0003 0.0001 0.0004
H17 2.265 1.982 5.355 -0.0002 0.0001 0.0001